## Tautomeric equilibria, calculated (gas phase, 298.15 K, ±0.02 eV)

| tautomer A | tautomer B | ΔH (A to B) (eV) | ΔG (A to B) (eV) | B at equilibrium (%) |
| --- | --- | --- | --- | --- |
| COC(=O)CNC(=O)C(N)C(=O)O | COC(O)=CNC(=O)C(N)C(=O)O | 1.053 | 1.045 | <1 |
| COC(=O)CNC(=O)C(N)C(=O)O | COC(O)=CNC(O)C(=N)C(=O)O | 2.262 | 2.248 | <1 |
| COC(=O)CNC(=O)C(N)C(=O)O | COC(=O)CN=C(O)C(N)C(=O)O | 0.830 | 0.825 | <1 |
| COC(=O)CNC(=O)C(N)C(=O)O | COC(=O)CN=C(O)C(N)=C(O)O | 1.018 | 1.059 | <1 |